Calculated conformers of COB(O/C=N/O[C@H](C)CNN)n1ccc(Oc2nncs2)n1 (gas phase, atoms numbered as in the SMILES, hydrogens last, machine-learned potential, ±0.1 kcal/mol):

conformer	shape	relative energy (kcal/mol)
1	C1-O2-B3-O4 1°; O2-B3-O4-C5 -170°; B3-O4-C5-N6 -146°; C5-N6-O7-C8 -168°; N6-O7-C8-C9 -69°	0.00
2	C1-O2-B3-O4 3°; O2-B3-O4-C5 49°; B3-O4-C5-N6 28°; C5-N6-O7-C8 -170°; N6-O7-C8-C9 69°	6.27
3	C1-O2-B3-O4 -179°; O2-B3-O4-C5 1°; B3-O4-C5-N6 178°; C5-N6-O7-C8 -172°; N6-O7-C8-C9 -168°	6.47
4	C1-O2-B3-O4 -179°; O2-B3-O4-C5 1°; B3-O4-C5-N6 -180°; C5-N6-O7-C8 171°; N6-O7-C8-C9 -72°	7.36
5	C1-O2-B3-O4 178°; O2-B3-O4-C5 -16°; B3-O4-C5-N6 -57°; C5-N6-O7-C8 -177°; N6-O7-C8-C9 -72°	7.98